Effects of one substituent, calculated (gas phase, 298.15 K, from a machine-learned potential, ±2 kJ/mol):

Bond dissociation enthalpy

| substituent | molecule | product | bond dissociation enthalpy (kJ/mol) |
| --- | --- | --- | --- |
| methylthio | CSc1cncc(Br)c1 | CSc1[c]ncc(Br)c1 + [H] | 447 |
| acetyl | CC(=O)c1cncc(Br)c1 | CC(=O)c1[c]ncc(Br)c1 + [H] | 448 |
| aminomethyl | NCc1cncc(Br)c1 | NCc1[c]ncc(Br)c1 + [H] | 450 |
| benzyl | Brc1cncc(Cc2ccccc2)c1 | Brc1cn[c]c(Cc2ccccc2)c1 + [H] | 451 |
| ethynyl | C#Cc1cncc(Br)c1 | C#Cc1[c]ncc(Br)c1 + [H] | 456 |

| substituent | molecule | product | bond dissociation enthalpy (kJ/mol) |
| --- | --- | --- | --- |
| dimethylamino | 3-dimethylaminopyridine (CN(C)c1cccnc1) | CN(C)c1c[c]cnc1 + [H] | 470 |
| isopropyl | 3-isopropylpyridine (CC(C)c1cccnc1) | CC(C)c1c[c]cnc1 + [H] | 472 |
| methylthio | 3-methylthiopyridine (CSc1cccnc1) | CSc1c[c]cnc1 + [H] | 472 |
| mercapto | 3-mercaptopyridine (Sc1cccnc1) | Sc1c[c]cnc1 + [H] | 473 |
| carbamoyl | 3-carbamoylpyridine (NC(=O)c1cccnc1) | NC(=O)c1c[c]cnc1 + [H] | 475 |

Proton affinity

| substituent | molecule | product | proton affinity (kJ/mol) |
| --- | --- | --- | --- |
| trifluoromethyl | COC(=O)c1cnc(C(F)(F)F)cn1 | COC(=O)c1cnc(C(F)(F)F)c[nH+]1 | 865 |
| acetoxy | COC(=O)c1cnc(OC(C)=O)cn1 | COC(=O)c1cnc(OC(C)=O)c[nH+]1 | 905 |
| methylthio | COC(=O)c1cnc(SC)cn1 | COC(=O)c1cnc(SC)c[nH+]1 | 916 |
| isopropyl | COC(=O)c1cnc(C(C)C)cn1 | COC(=O)c1cnc(C(C)C)c[nH+]1 | 916 |
| amino | COC(=O)c1cnc(N)cn1 | COC(=O)c1cnc(N)c[nH+]1 | 926 |